# Bonds broken and formed, calculated (isolated molecules, 298.15 K, bond dissociation enthalpies in kJ/mol, ±2 kJ/mol)

CS(=O)(=O)CCN + chloromethane (CCl) -> methane (C) + CS(=O)(=O)C(Cl)CN: ΔH -10.6 kJ/mol
  broken: H-C in CS(=O)(=O)CCN 426.7, C-Cl in chloromethane (CCl) 349.7
  formed: H-C in methane (C) 438.0, C-Cl in CS(=O)(=O)C(Cl)CN 349.0

O=[N+]([O-])CNCO + hydrogen fluoride (F) -> OCNCF + O=[NH+][O-]: ΔH 44.5 kJ/mol
  broken: C-N in O=[N+]([O-])CNCO 241.8, F-H in hydrogen fluoride (F) 570.3
  formed: C-F in OCNCF 473.1, N-H in O=[NH+][O-] 294.5